A distorted molecule: computed positions (bohr), relaxed positions (bohr), forces (hartree/bohr, ±0.00018) and work on the way back, half of force times distance (hartree); atoms in the order of the SMILES, hydrogens last

C#CCC(=O)O[C@H](Cl)C=C

atom x y z x0 y0 z0 Fx Fy Fz work
C1 6.155 -0.993 1.654 6.142 -1.002 1.675 -0.0684 -0.0479 0.0048 0.0007
C2 4.258 -2.322 1.780 4.263 -2.282 1.754 0.0426 0.0276 -0.0051 0.0007
C3 1.998 -3.868 1.903 1.983 -3.826 1.892 -0.0115 0.0282 -0.0209 0.0008
C4 -0.410 -2.257 1.629 -0.420 -2.298 1.632 -0.0105 -0.0218 0.0201 0.0005
O5 -2.171 -2.355 3.071 -2.154 -2.349 3.084 0.0070 0.0021 0.0004 0.0001
O6 -0.426 -0.930 -0.483 -0.365 -0.885 -0.501 0.0168 0.0113 -0.0219 0.0010
C7 -2.573 0.571 -1.033 -2.557 0.560 -0.991 -0.0075 -0.0220 0.0299 0.0007
Cl8 -4.818 -1.369 -2.560 -4.810 -1.400 -2.593 -0.0079 -0.0066 -0.0075 0.0002
C9 -1.850 2.659 -2.608 -1.843 2.728 -2.619 0.0013 0.0618 -0.0141 0.0022
C10 -2.399 5.109 -2.035 -2.379 5.098 -1.979 -0.0086 -0.0433 0.0273 0.0009
H11 7.739 0.093 1.628 7.800 0.123 1.599 0.0326 0.0226 -0.0013 0.0014
H12 1.904 -4.820 3.641 1.880 -4.820 3.686 -0.0038 -0.0140 0.0216 0.0005
H13 1.949 -5.189 0.345 1.997 -5.224 0.375 0.0019 -0.0061 -0.0032 0.0001
H14 -3.450 1.087 0.751 -3.444 1.123 0.770 0.0003 0.0048 -0.0015 0.0001
H15 -0.908 2.306 -4.376 -0.873 2.265 -4.359 0.0031 -0.0073 -0.0019 0.0002
H16 -3.409 5.539 -0.253 -3.356 5.528 -0.237 0.0076 -0.0018 -0.0135 0.0001
H17 -1.878 6.641 -3.194 -1.864 6.661 -3.184 0.0051 0.0124 -0.0131 0.0001

Sum of the work: 0.0103 hartree. Energy above the relaxed shape: 0.0101 hartree